**Calculated conformers (isolated molecules, atoms numbered as in the SMILES, hydrogens last, ±0.4 kJ/mol)**

Br/C=C/C=C/C=C\Oc1ccccc1:

conformer,shape,energy above the lowest (kJ/mol)
1,C2-C3-C4-C5 180°; C4-C5-C6-C7 178°; C6-C7-O8-C9 154°; C7-O8-C9-C10 152°,0.0
2,C2-C3-C4-C5 179°; C4-C5-C6-C7 0°; C6-C7-O8-C9 162°; C7-O8-C9-C10 -34°,8.3
3,C2-C3-C4-C5 -178°; C4-C5-C6-C7 2°; C6-C7-O8-C9 -167°; C7-O8-C9-C10 -143°,8.6
4,C2-C3-C4-C5 33°; C4-C5-C6-C7 -177°; C6-C7-O8-C9 -156°; C7-O8-C9-C10 30°,12.9

Br/C=C/C=C\C=C/c1ccccc1:

conformer,shape,energy above the lowest (kJ/mol)
1,C2-C3-C4-C5 -179°; C4-C5-C6-C7 -173°; C6-C7-C8-C9 -143°,0.0
2,C2-C3-C4-C5 -38°; C4-C5-C6-C7 168°; C6-C7-C8-C9 -35°,9.9
3,C2-C3-C4-C5 171°; C4-C5-C6-C7 -49°; C6-C7-C8-C9 141°,10.6

Br/C=C/C=C\C=C\c1ccccc1:

conformer,shape,energy above the lowest (kJ/mol)
1,C2-C3-C4-C5 -180°; C4-C5-C6-C7 -180°; C6-C7-C8-C9 180°,0.0
2,C2-C3-C4-C5 -41°; C4-C5-C6-C7 174°; C6-C7-C8-C9 177°,11.9
3,C2-C3-C4-C5 -173°; C4-C5-C6-C7 39°; C6-C7-C8-C9 13°,13.7